# Computed conformers (gas phase, atoms numbered as in the SMILES, hydrogens last, from a machine-learned potential, ±0.1 kcal/mol)

## CC(=O)Cc1cnco1

conformer,shape,ΔE (kcal/mol)
1,C1-C2-C4-C5 37°; C2-C4-C5-C6 -115°,0.00
2,C1-C2-C4-C5 41°; C2-C4-C5-C6 94°,0.28

16
CC(=O)Cc1cnco1 conformer 1, 0.00 kcal/mol
C -1.803 0.959 -0.021
C -0.613 1.549 -0.728
O -0.720 2.371 -1.607
C 0.771 1.093 -0.270
C 0.848 -0.335 0.108
C 1.085 -1.015 1.252
N 0.996 -2.383 1.007
C 0.714 -2.453 -0.247
O 0.603 -1.260 -0.875
H -1.667 1.003 1.059
H -2.701 1.492 -0.315
H -1.897 -0.094 -0.288
H 1.476 1.339 -1.062
H 1.032 1.689 0.608
H 1.316 -0.626 2.226
H 0.562 -3.332 -0.847

16
CC(=O)Cc1cnco1 conformer 2, 0.28 kcal/mol
C -1.670 0.950 0.742
C -1.631 0.448 -0.675
O -2.633 0.225 -1.313
C -0.258 0.237 -1.311
C 0.753 -0.360 -0.408
C 1.175 -1.620 -0.157
N 2.138 -1.596 0.848
C 2.243 -0.348 1.145
O 1.441 0.477 0.434
H -1.291 0.176 1.411
H -2.691 1.198 1.012
H -1.020 1.817 0.859
H -0.399 -0.392 -2.187
H 0.096 1.213 -1.651
H 0.862 -2.536 -0.625
H 2.886 0.110 1.874

## COC[C@H](O)[C@H](O)CC#N

conformer,shape,ΔE (kcal/mol)
1,C1-O2-C3-C4 -176°; O2-C3-C4-O5 54°; C3-C4-O5-H17 -38°; C3-C4-C6-O7 -61°; C4-C6-O7-H19 177°; hydrogen bond O5-H···O2 2.16 Å,0.00
2,C1-O2-C3-C4 178°; O2-C3-C4-O5 -55°; C3-C4-O5-H17 43°; C3-C4-C6-O7 -62°; C4-C6-O7-H19 178°; hydrogen bond O5-H···O2 2.18 Å,0.01
3,C1-O2-C3-C4 177°; O2-C3-C4-O5 -53°; C3-C4-O5-H17 42°; C3-C4-C6-O7 65°; C4-C6-O7-H19 46°; hydrogen bond O5-H···O2 2.14 Å; hydrogen bond O7-H···O5 2.17 Å,0.12
4,C1-O2-C3-C4 176°; O2-C3-C4-O5 -57°; C3-C4-O5-H17 45°; C3-C4-C6-O7 -60°; C4-C6-O7-H19 -68°; hydrogen bond O5-H···O2 2.21 Å,0.28
5,C1-O2-C3-C4 -79°; O2-C3-C4-O5 -48°; C3-C4-O5-H17 32°; C3-C4-C6-O7 65°; C4-C6-O7-H19 46°; hydrogen bond O5-H···O2 2.12 Å; hydrogen bond O7-H···O5 2.18 Å,0.95

## COC[C@H](O)[C@@H](O)CC#N

conformer,shape,ΔE (kcal/mol)
1,C1-O2-C3-C4 -175°; O2-C3-C4-O5 71°; C3-C4-O5-H17 -80°; C3-C4-C6-O7 74°; C4-C6-O7-H19 -57°; hydrogen bond O5-H···O7 2.25 Å; hydrogen bond O7-H···O2 1.93 Å,0.00
2,C1-O2-C3-C4 175°; O2-C3-C4-O5 61°; C3-C4-O5-H17 -42°; C3-C4-C6-O7 178°; C4-C6-O7-H19 -43°; hydrogen bond O5-H···O2 2.26 Å; hydrogen bond O7-H···O5 2.18 Å,0.97
3,C1-O2-C3-C4 177°; O2-C3-C4-O5 -53°; C3-C4-O5-H17 43°; C3-C4-C6-O7 175°; C4-C6-O7-H19 -43°; hydrogen bond O5-H···O2 2.14 Å; hydrogen bond O7-H···O5 2.13 Å,1.45
4,C1-O2-C3-C4 -173°; O2-C3-C4-O5 61°; C3-C4-O5-H17 -45°; C3-C4-C6-O7 180°; C4-C6-O7-H19 -41°; hydrogen bond O5-H···O2 2.30 Å; hydrogen bond O7-H···O5 2.22 Å,1.59
5,C1-O2-C3-C4 -178°; O2-C3-C4-O5 -175°; C3-C4-O5-H17 162°; C3-C4-C6-O7 78°; C4-C6-O7-H19 30°; hydrogen bond O7-H···O5 2.05 Å,2.00

## CC(=O)OC(=S)C[Si](C)(C)C

conformer,shape,ΔE (kcal/mol)
1,C1-C2-O4-C5 161°; C2-O4-C5-S6 -51°; O4-C5-C7-Si8 -83°; C5-C7-Si8-C9 -50°,0.00
2,C1-C2-O4-C5 -87°; C2-O4-C5-S6 0°; O4-C5-C7-Si8 -89°; C5-C7-Si8-C9 49°,0.08
3,C1-C2-O4-C5 173°; C2-O4-C5-S6 130°; O4-C5-C7-Si8 -73°; C5-C7-Si8-C9 -57°,0.51
4,C1-C2-O4-C5 174°; C2-O4-C5-S6 129°; O4-C5-C7-Si8 -75°; C5-C7-Si8-C9 62°,0.51
5,C1-C2-O4-C5 171°; C2-O4-C5-S6 155°; O4-C5-C7-Si8 102°; C5-C7-Si8-C9 -20°,0.85

## COC(=O)C(C)(C)COC(C)=O

conformer,shape,ΔE (kcal/mol)
1,C1-O2-C3-O4 -6°; O2-C3-C5-C6 158°; C3-C5-C8-O9 -63°; C5-C8-O9-C10 94°; C8-O9-C10-C11 -174°,0.00
2,C1-O2-C3-O4 1°; O2-C3-C5-C6 172°; C3-C5-C8-O9 57°; C5-C8-O9-C10 180°; C8-O9-C10-C11 179°,0.48
3,C1-O2-C3-O4 -5°; O2-C3-C5-C6 40°; C3-C5-C8-O9 69°; C5-C8-O9-C10 -95°; C8-O9-C10-C11 176°,0.82
4,C1-O2-C3-O4 0°; O2-C3-C5-C6 -93°; C3-C5-C8-O9 -65°; C5-C8-O9-C10 178°; C8-O9-C10-C11 -177°,0.92
5,C1-O2-C3-O4 0°; O2-C3-C5-C6 56°; C3-C5-C8-O9 177°; C5-C8-O9-C10 105°; C8-O9-C10-C11 179°,1.52

## COC[C@H]1C=C1[N+](=O)[O-]

conformer,shape,ΔE (kcal/mol)
1,C1-O2-C3-C4 -176°; O2-C3-C4-C5 -30°; C5-C6-N7-O8 169°,0.00
2,C1-O2-C3-C4 176°; O2-C3-C4-C5 82°; C5-C6-N7-O8 -3°,0.35
3,C1-O2-C3-C4 -178°; O2-C3-C4-C5 -150°; C5-C6-N7-O8 12°,1.56
4,C1-O2-C3-C4 89°; O2-C3-C4-C5 -38°; C5-C6-N7-O8 -173°,1.71

16
COC[C@H]1C=C1[N+](=O)[O-] conformer 1, 0.00 kcal/mol
C 1.173 1.195 1.809
O 0.447 0.799 0.667
C -0.533 -0.157 0.979
C -1.187 -0.607 -0.304
C -1.286 0.351 -1.496
C -0.432 -0.614 -1.569
N 0.646 -1.195 -2.304
O 1.257 -2.101 -1.753
O 0.874 -0.744 -3.417
H 1.690 0.343 2.258
H 1.904 1.930 1.487
H 0.516 1.644 2.559
H -0.081 -1.022 1.479
H -1.284 0.267 1.657
H -1.979 -1.336 -0.162
H -1.723 1.248 -1.889

16
COC[C@H]1C=C1[N+](=O)[O-] conformer 2, 0.35 kcal/mol
C -0.986 2.131 1.693
O -0.869 1.507 0.434
C -0.356 0.199 0.551
C -0.362 -0.426 -0.813
C 0.777 -0.128 -1.797
C 0.744 -1.298 -1.259
N 1.361 -2.584 -1.153
O 2.337 -2.794 -1.858
O 0.861 -3.369 -0.359
H -0.015 2.191 2.195
H -1.362 3.135 1.522
H -1.682 1.588 2.338
H 0.666 0.221 0.950
H -0.975 -0.390 1.239
H -1.351 -0.584 -1.231
H 1.214 0.601 -2.451

16
COC[C@H]1C=C1[N+](=O)[O-] conformer 3, 1.56 kcal/mol
C -1.783 1.539 -1.383
O -0.556 1.198 -0.779
C -0.748 0.399 0.362
C 0.597 0.113 0.968
C 0.834 -1.198 1.730
C 1.376 -1.078 0.566
N 2.244 -1.682 -0.401
O 2.553 -2.850 -0.207
O 2.608 -0.982 -1.332
H -2.417 2.108 -0.695
H -1.557 2.150 -2.251
H -2.327 0.645 -1.702
H -1.384 0.924 1.087
H -1.245 -0.544 0.098
H 1.134 0.997 1.299
H 0.672 -1.742 2.640

16
COC[C@H]1C=C1[N+](=O)[O-] conformer 4, 1.71 kcal/mol
C -0.047 -2.138 -0.018
O 0.332 -1.113 -0.910
C -0.712 -0.214 -1.200
C -0.777 0.940 -0.219
C -0.494 0.758 1.277
C 0.422 1.310 0.556
N 1.729 1.891 0.535
O 2.079 2.416 -0.513
O 2.386 1.820 1.563
H -0.888 -2.711 -0.418
H 0.812 -2.793 0.096
H -0.325 -1.749 0.965
H -0.507 0.194 -2.190
H -1.674 -0.736 -1.242
H -1.482 1.718 -0.506
H -0.855 0.406 2.224